**Calculated reaction energies (gas phase, 298.15 K, ±3 kJ/mol)**

reaction: reaction enthalpy (kJ/mol)
CC#N (acetonitrile) + COCNC(=O)OC = COCNC(=O)OCC#N + C (methane): 10
C#N (hydrogen cyanide) + CCOC(=O)NCOC = COCNC(=O)OCC#N + C (methane): -12
COCNC(=O)OCC(N)=O = COCNC(=O)OCC#N + O (water): 91
N#CCOC(=O)NCOCCl + Cl (hydrogen chloride) = COCNC(=O)OCC#N + ClCl (chlorine): 128
COCNC(=O)O + N#CCO = COCNC(=O)OCC#N + O (water): -9
COCN + N#CCOC(=O)O = COCNC(=O)OCC#N + O (water): -36
COCNC(=O)OC(Cl)C#N + Cl (hydrogen chloride) = COCNC(=O)OCC#N + ClCl (chlorine): 103
CCOC(=O)NCOC + O=CO (formic acid) = COCNC(=O)OCC(=O)O + C (methane): -28
COCNC(=O)OCC(=O)OC + O (water) = COCNC(=O)OCC(=O)O + CO (methanol): 18
COCNC(=O)OC(Cl)C(=O)O + Cl (hydrogen chloride) = COCNC(=O)OCC(=O)O + ClCl (chlorine): 99
COCN + O=C(O)COC(=O)O = COCNC(=O)OCC(=O)O + O (water): -37
COCNC(=O)OC + O=C=O (carbon dioxide) = COCNC(=O)OCC(=O)O: 28
COC(Cl)NC(=O)OCC(=O)O + Cl (hydrogen chloride) = COCNC(=O)OCC(=O)O + ClCl (chlorine): 124
CNC(=O)COC(=O)NCOC + O (water) = COCNC(=O)OCC(=O)O + CN (methylamine): 32
CC(=O)O (acetic acid) + COCNC(=O)OC = COCNC(=O)OCC(=O)O + C (methane): -10